## Computed reaction enthalpies from bond strengths (isolated molecules, 298.15 K, bond dissociation enthalpies in kcal/mol, ±0.6 kcal/mol)

CC(C)CNC(=O)CF + hydrogen ([H][H]) → CC(=O)NCC(C)C + hydrogen fluoride (F); broken C-F in CC(C)CNC(=O)CF 108.9, H-H in hydrogen ([H][H]) 104.1; formed C-H in CC(=O)NCC(C)C 98.4, F-H in hydrogen fluoride (F) 136.3; ΔH 213.0 - 234.7 = -21.7 kcal/mol

C=CCC=C(c1ccc(C#N)cc1)C1CC1 + chloromethane (CCl) → methane (C) + C=CCC=C(c1ccc(C#N)c(Cl)c1)C1CC1; broken H-C in C=CCC=C(c1ccc(C#N)cc1)C1CC1 114.2, C-Cl in chloromethane (CCl) 83.6; formed H-C in methane (C) 104.7, C-Cl in C=CCC=C(c1ccc(C#N)c(Cl)c1)C1CC1 96.6; ΔH 197.8 - 201.3 = -3.5 kcal/mol